Computed enthalpies of isomers (gas phase, 298.15 K, ±1 kJ/mol):

C5H4F3N:

{"isomer": "FC(F)(F)c1cc[nH]c1", "delta_h_relative_to_the_lowest_isomer_listed_kj_per_mol": 0.0}
{"isomer": "FC(F)(F)c1ccc[nH]1", "delta_h_relative_to_the_lowest_isomer_listed_kj_per_mol": 8.3}
{"isomer": "N#C/C=C\\CC(F)(F)F", "delta_h_relative_to_the_lowest_isomer_listed_kj_per_mol": 49.6}
{"isomer": "C/C(=C\\C#N)C(F)(F)F", "delta_h_relative_to_the_lowest_isomer_listed_kj_per_mol": 50.8}
{"isomer": "N#CC/C=C/C(F)(F)F", "delta_h_relative_to_the_lowest_isomer_listed_kj_per_mol": 64.0}
{"isomer": "C#CC(=N)CC(F)(F)F", "delta_h_relative_to_the_lowest_isomer_listed_kj_per_mol": 186.2}

C10H17NS:

{"isomer": "C1CC[C@]23CC[C@H]2NCS[C@@H]3C1", "delta_h_relative_to_the_lowest_isomer_listed_kj_per_mol": 0.0}
{"isomer": "C1CC[C@]23CC[C@H]2NCS[C@H]3C1", "delta_h_relative_to_the_lowest_isomer_listed_kj_per_mol": 19.8}
{"isomer": "C1CC[C@]23CC[C@@H]2NCS[C@@H]3C1", "delta_h_relative_to_the_lowest_isomer_listed_kj_per_mol": 31.5}
{"isomer": "C1CC[C@]23CC[C@@H]2NCS[C@H]3C1", "delta_h_relative_to_the_lowest_isomer_listed_kj_per_mol": 122.1}

C12H13ClO:

{"isomer": "C=C(Cl)CO/C=C\\c1ccc(C)cc1", "delta_h_relative_to_the_lowest_isomer_listed_kj_per_mol": 0.0}
{"isomer": "C=C(Cl)CO/C=C/c1ccc(C)cc1", "delta_h_relative_to_the_lowest_isomer_listed_kj_per_mol": 2.4}